Isomers, calculated (isolated molecules, 298.15 K)

C11H13BBr2ClNO5S (±1.3 kJ/mol):

isomer: enthalpy above the lowest of these (kJ/mol)
O=S(=O)(c1nc(Cl)c(CCO)c(B(O)O)c1Br)[C@H]1CC[C@@H]1Br: 0
O=S(=O)(c1nc(Cl)c(CCO)c(B(O)O)c1Br)[C@H]1CC[C@H]1Br: 7

C18H16 (±1.2 kJ/mol):

C#Cc1cccc(/C=C/CCc2ccccc2)c1: 0
C#Cc1cccc(/C=C\CCc2ccccc2)c1: 1

C7H19NOSi (±1.9 kJ/mol):

C[Si](C)(C)[C@H](CO)CCN: 0
CN(C)CO[SiH2]C(C)(C)C: 21
COC[C@H](N)C[Si](C)(C)C: 24
CN(C)C[C@H](O)[Si](C)(C)C: 43

C7H11FO2 (±1.9 kJ/mol):

COC/C=C/C(=O)CCF: 0
C#CCC(CF)(OC)OC: 136
C#CC(CCF)(OC)OC: 144

C6H8F3NO3 (±2 kJ/mol):

CO/C(CC(F)(F)F)=N/CC(=O)O: 0
NC[C@H]1COC(=O)[C@@H]1OC(F)(F)F: 6
N#CC[C@H](O)[C@@H](O)COC(F)(F)F: 38
O=C(COC(F)(F)F)NC[C@H]1CO1: 95
CC/C=N/OC(=O)COC(F)(F)F: 160
O=C(O)[C@H](NOC(F)(F)F)C1CC1: 183

C14H19N3O5 (±1.3 kJ/mol):

COC(=O)[C@H]1CCN[C@](Oc2ccccc2CN)([N+](=O)[O-])C1: 0
COC(=O)[C@H]1CCN[C@@](Oc2ccccc2CN)([N+](=O)[O-])C1: 6